Computed electron affinities of radicals (gas phase, 298.15 K, ±0.4 kcal/mol)

radical,anion,electron affinity (kcal/mol)
CC[N]OC(C)=O,CC[N-]OC(C)=O,29.4
C=C(C)C(C=O)C[NH],C=C(C)C(C=O)C[NH-],29.8
[CH2]C(=O)ONCC,[CH2-]C(=O)ONCC,46.5
C=C(C)[C](C=O)CN,C=C(C)[C-](C=O)CN,48.6